# Molecules in contact, computed (gas phase, best geometry found, against the relaxed molecules far apart, from a machine-learned potential, ±0.1 kcal/mol)

pair,energy gained on contact (kcal/mol),closest contact
ClC/C=C/Br with CCl,3.4,H···H 3.02 Å
NCS(=O)(=O)O with c1cnc[nH]1,15.9,H···N 1.57 Å